# Enthalpies of isomers, computed (isolated molecules, 298.15 K)

## C10H11NO2 (±0.2 kcal/mol)

{"isomer": "C=C[C@@H](C=O)N/C=C/c1ccco1", "enthalpy_above_the_lowest_of_these_kcal_per_mol": 0.0}
{"isomer": "C=C[C@@H](C=O)N/C=C\\c1ccco1", "enthalpy_above_the_lowest_of_these_kcal_per_mol": 0.0}

## C9H9N3 (±0.5 kcal/mol)

{"isomer": "NCc1ncnc2ccccc12", "enthalpy_above_the_lowest_of_these_kcal_per_mol": 0.0}
{"isomer": "CNc1cc2ncccc2cn1", "enthalpy_above_the_lowest_of_these_kcal_per_mol": 0.4}
{"isomer": "NCc1cccc2ncncc12", "enthalpy_above_the_lowest_of_these_kcal_per_mol": 3.0}
{"isomer": "N#Cc1ccc(/C=N/CN)cc1", "enthalpy_above_the_lowest_of_these_kcal_per_mol": 18.1}
{"isomer": "Cc1cc2ncnnc2cc1C", "enthalpy_above_the_lowest_of_these_kcal_per_mol": 20.4}
{"isomer": "c1ccc(Cc2cnn[nH]2)cc1", "enthalpy_above_the_lowest_of_these_kcal_per_mol": 24.0}

## C13H18O (±0.2 kcal/mol)

{"isomer": "OCC[C@@H]1CC[C@@H](c2ccccc2)C1", "enthalpy_above_the_lowest_of_these_kcal_per_mol": 0.0}
{"isomer": "OCC[C@@H]1CC[C@H](c2ccccc2)C1", "enthalpy_above_the_lowest_of_these_kcal_per_mol": 0.0}

## C9H13N7O3S (±0.3 kcal/mol)

{"isomer": "CN[C@@H]1[C@@H]([N+](=O)[O-])OCN1[C@H](SCC#N)c1nc[nH]n1", "enthalpy_above_the_lowest_of_these_kcal_per_mol": 0.0}
{"isomer": "CN[C@@H]1[C@H]([N+](=O)[O-])OCN1[C@H](SCC#N)c1nc[nH]n1", "enthalpy_above_the_lowest_of_these_kcal_per_mol": 1.6}
{"isomer": "CN[C@@H]1[C@@H]([N+](=O)[O-])OCN1[C@@H](SCC#N)c1nc[nH]n1", "enthalpy_above_the_lowest_of_these_kcal_per_mol": 1.8}
{"isomer": "CN[C@@H]1[C@H]([N+](=O)[O-])OCN1[C@@H](SCC#N)c1nc[nH]n1", "enthalpy_above_the_lowest_of_these_kcal_per_mol": 3.1}

## C12H11NO (±0.6 kcal/mol)

{"isomer": "O=c1cc(Cc2ccccc2)cc[nH]1", "enthalpy_above_the_lowest_of_these_kcal_per_mol": 0.0}
{"isomer": "CC(=O)c1cnc2ccccc2c1C", "enthalpy_above_the_lowest_of_these_kcal_per_mol": 1.7}
{"isomer": "C=Cc1ccc2ccc(CO)nc2c1", "enthalpy_above_the_lowest_of_these_kcal_per_mol": 13.9}
{"isomer": "C#CC/C=C/c1cccc(C(N)=O)c1", "enthalpy_above_the_lowest_of_these_kcal_per_mol": 43.3}
{"isomer": "N#C/C=C(/Oc1ccccc1)C1CC1", "enthalpy_above_the_lowest_of_these_kcal_per_mol": 47.7}

## C9H21NSSi (±0.5 kcal/mol)

{"isomer": "C[Si](C)(C)[C@@H]1SCCC[C@@H]1CN", "enthalpy_above_the_lowest_of_these_kcal_per_mol": 0.0}
{"isomer": "C[Si](C)(C)[C@@H]1CCSC[C@H](N)C1", "enthalpy_above_the_lowest_of_these_kcal_per_mol": 2.8}
{"isomer": "CS[C@@H]1CC[C@@H]([Si](C)(C)C)NC1", "enthalpy_above_the_lowest_of_these_kcal_per_mol": 6.3}
{"isomer": "C[Si](C)(C)CCN1CCCSC1", "enthalpy_above_the_lowest_of_these_kcal_per_mol": 8.4}
{"isomer": "CSC[Si](C)(C)[C@@H]1CCCNC1", "enthalpy_above_the_lowest_of_these_kcal_per_mol": 8.8}

## C9H11F2N3O5S2 (±0.3 kcal/mol)

{"isomer": "CS(=O)(=O)[C@@H]1C[C@@H](Oc2nnns2)C[C@@]1(C(=O)O)C(F)F", "enthalpy_above_the_lowest_of_these_kcal_per_mol": 0.0}
{"isomer": "CS(=O)(=O)[C@@H]1C[C@@H](Oc2nnns2)C[C@]1(C(=O)O)C(F)F", "enthalpy_above_the_lowest_of_these_kcal_per_mol": 0.4}
{"isomer": "CS(=O)(=O)[C@@H]1C[C@H](Oc2nnns2)C[C@]1(C(=O)O)C(F)F", "enthalpy_above_the_lowest_of_these_kcal_per_mol": 0.8}
{"isomer": "CS(=O)(=O)[C@@H]1C[C@H](Oc2nnns2)C[C@@]1(C(=O)O)C(F)F", "enthalpy_above_the_lowest_of_these_kcal_per_mol": 0.9}

## C10H10BFO4 (±0.3 kcal/mol)

{"isomer": "O=C1OC[C@@H](B(O)O)[C@@H]1c1ccc(F)cc1", "enthalpy_above_the_lowest_of_these_kcal_per_mol": 0.0}
{"isomer": "O=C1OC[C@@H](B(O)O)[C@H]1c1ccc(F)cc1", "enthalpy_above_the_lowest_of_these_kcal_per_mol": 2.2}